Reaction enthalpies from bond strengths, computed (gas phase, 298.15 K, bond dissociation enthalpies in kcal/mol, ±0.5 kcal/mol)

C=CCS(=O)(=O)NCCO + S (hydrogen sulfide) → O=S(=O)(CS)NCCO + C=C (ethylene): ΔH 7.4 kcal/mol
  broken: C-C in C=CCS(=O)(=O)NCCO 103.5, S-H in S (hydrogen sulfide) 90.9
  formed: C-S in O=S(=O)(CS)NCCO 76.5, C-H in C=C (ethylene) 110.5